Isomers of C12H12ClN5O3, calculated (gas phase, 298.15 K, ±1.3 kJ/mol):

isomer,enthalpy above the lowest of these (kJ/mol)
O=C(Nc1cccnc1)[C@H](c1cncnn1)[C@@](O)(Cl)CO,0
O=C(Nc1cccnc1)[C@H](c1cncnn1)[C@](O)(Cl)CO,1